Acidities (computed, gas phase, 298.15 K, ±0.02 eV):

C#Cc1ccc(OS(=O)(=O)O)cc1

ion formed: atom, deprotonation enthalpy (eV)
C#Cc1ccc(OS(=O)(=O)[O-])cc1: O, 13.106
[C-]#Cc1ccc(OS(=O)(=O)O)cc1: C, 15.666

C#Cc1ccc(P(=O)(OC)OC)cc1

[C-]#Cc1ccc(P(=O)(OC)OC)cc1: C, 15.756

C#Cc1ccc(S(C)(=O)=O)cc1

C#Cc1ccc(S([CH2-])(=O)=O)cc1: C, 15.595
[C-]#Cc1ccc(S(C)(=O)=O)cc1: C, 15.614

C#Cc1ccc(SC)cc1

[C-]#Cc1ccc(SC)cc1: C, 15.984

C=C(C)c1ccc(C(N)=O)cc1

C=C(C)c1ccc(C([NH-])=O)cc1: N, 15.309

C=C(C)c1ccc(S)cc1

C=C(C)c1ccc([S-])cc1: S, 14.610